## Calculated electron affinities of radicals (gas phase, 298.15 K, machine-learned potential, ±0.6 kcal/mol)

| radical | anion | electron affinity (kcal/mol) |
| --- | --- | --- |
| CC(C)C=CC[NH] | CC(C)C=CC[NH-] | 19.9 |
| NC(=O)[C]1CCC(CCCC2CC(S)C2)C1 | NC(=O)[C-]1CCC(CCCC2CC(S)C2)C1 | 29.7 |
| COCSCC[O] | COCSCC[O-] | 53.5 |
| O=C1C=CC=C[C]1CF | O=c1cccc[c-]1CF | 57.1 |
| O=C([CH]CO)ON=Cc1ccc([N+](=O)[O-])cc1 | O=C([CH-]CO)ON=Cc1ccc([N+](=O)[O-])cc1 | 59.8 |
| NC(=O)C1CCC(CCCC2CC([S])C2)C1 | NC(=O)C1CCC(CCCC2CC([S-])C2)C1 | 60.4 |
| [O]CCC(=O)ON=Cc1ccc([N+](=O)[O-])cc1 | O=C(CC[O-])ON=Cc1ccc([N+](=O)[O-])cc1 | 61.5 |
| [NH]C(=O)C1CCC(CCCC2CC(S)C2)C1 | [NH-]C(=O)C1CCC(CCCC2CC(S)C2)C1 | 67.9 |
| C=CC(SC=CB([O])O)C1CCC1 | C=CC(SC=CB([O-])O)C1CCC1 | 68.6 |